Bond lengths and angles (computed, isolated molecules, atoms numbered as in the SMILES, hydrogens last)

CC(=O)[C@H](Br)CCc1ccc(N)cc1

bond	length (Å)
C1-C2	1.503
C2=O3	1.210
C2-C4	1.523
C4-Br5	1.960
C4-C6	1.513
C6-C7	1.536
C7-C8	1.505
C8:C9	1.396
C9:C10	1.387
C10:C11	1.397
C11-N12	1.398
C11:C13	1.394
C13:C14	1.391
C14:C8	1.393

angle	value (degrees)
C1-C2-O3	123.0
C1-C2-C4	116.3
O3-C2-C4	120.7
C2-C4-Br5	105.4
C2-C4-C6	114.5
Br5-C4-C6	110.1
C4-C6-C7	111.9
C6-C7-C8	112.9
C7-C8-C9	121.2
C7-C8-C14	121.2
C9-C8-C14	117.6
C8-C9-C10	121.5
C9-C10-C11	120.5
C10-C11-N12	120.6

CC(=O)[C@H](Br)CCc1cccs1

bond	length (Å)
C1-C2	1.503
C2=O3	1.210
C2-C4	1.522
C4-Br5	1.959
C4-C6	1.513
C6-C7	1.537
C7-C8	1.497
C8:C9	1.368
C9:C10	1.424
C10:C11	1.364
C11:S12	1.715
S12:C8	1.723

angle	value (degrees)
C1-C2-O3	123.0
C1-C2-C4	116.4
O3-C2-C4	120.6
C2-C4-Br5	105.6
C2-C4-C6	114.4
Br5-C4-C6	109.9
C4-C6-C7	112.0
C6-C7-C8	113.1
C7-C8-C9	127.7
C7-C8-S12	121.7
C9-C8-S12	110.5
C8-C9-C10	113.2
C9-C10-C11	112.3
C10-C11-S12	111.5

CC(=O)C[C@H](Br)CCC1CC1

bond	length (Å)
C1-C2	1.506
C2=O3	1.211
C2-C4	1.517
C4-C5	1.514
C5-Br6	1.966
C5-C7	1.516
C7-C8	1.525
C8-C9	1.506
C9-C10	1.500
C10-C11	1.504
C11-C9	1.505

angle	value (degrees)
C1-C2-O3	122.1
C1-C2-C4	115.8
O3-C2-C4	122.1
C2-C4-C5	112.9
C4-C5-Br6	107.8
C4-C5-C7	113.2
Br6-C5-C7	109.8
C5-C7-C8	114.9
C7-C8-C9	113.2
C8-C9-C10	119.2
C8-C9-C11	119.9
C10-C9-C11	60.1
C9-C10-C11	60.1
C10-C11-C9	59.8

CC(=O)C[C@H](Br)CC[C@H]1CO1

bond	length (Å)
C1-C2	1.502
C2=O3	1.210
C2-C4	1.521
C4-C5	1.513
C5-Br6	1.968
C5-C7	1.514
C7-C8	1.522
C8-C9	1.498
C9-C10	1.460
C10-O11	1.432
O11-C9	1.432

angle	value (degrees)
C1-C2-O3	122.7
C1-C2-C4	116.7
O3-C2-C4	120.6
C2-C4-C5	112.5
C4-C5-Br6	107.6
C4-C5-C7	113.4
Br6-C5-C7	110.0
C5-C7-C8	113.9
C7-C8-C9	111.3
C8-C9-C10	121.9
C8-C9-O11	115.8
C10-C9-O11	59.3
C9-C10-O11	59.4
C10-O11-C9	61.3

CC(=O)C[C@H](Br)CC[C@@H]1CO1

bond	length (Å)
C1-C2	1.503
C2=O3	1.214
C2-C4	1.515
C4-C5	1.515
C5-Br6	1.970
C5-C7	1.522
C7-C8	1.531
C8-C9	1.503
C9-C10	1.460
C10-O11	1.432
O11-C9	1.438

angle	value (degrees)
C1-C2-O3	122.3
C1-C2-C4	115.6
O3-C2-C4	122.1
C2-C4-C5	113.4
C4-C5-Br6	107.3
C4-C5-C7	117.0
Br6-C5-C7	109.1
C5-C7-C8	116.7
C7-C8-C9	114.7
C8-C9-C10	121.4
C8-C9-O11	118.0
C10-C9-O11	59.2
C9-C10-O11	59.6
C10-O11-C9	61.2

CC(=O)C[C@H](Br)CC[SiH3]

bond	length (Å)
C1-C2	1.505
C2=O3	1.211
C2-C4	1.518
C4-C5	1.515
C5-Br6	1.963
C5-C7	1.518
C7-C8	1.526
C8-Si9	1.870

angle	value (degrees)
C1-C2-O3	122.2
C1-C2-C4	115.8
O3-C2-C4	122.0
C2-C4-C5	112.8
C4-C5-Br6	108.0
C4-C5-C7	113.2
Br6-C5-C7	109.8
C5-C7-C8	114.1
C7-C8-Si9	112.8